**Geometry (calculated, gas phase, Å, at the energy minimum)**

22
C6H13NO2
H -1.808 0.438 0.869
H 1.287 0.307 3.597
O -1.224 1.206 -1.527
C 0.066 0.091 -3.762
H 1.500 -0.124 -2.146
C 1.073 0.542 2.556
H 1.786 -0.000 1.924
H 0.312 -1.396 -2.200
H -0.590 1.735 0.918
H 0.032 -1.864 1.852
C -0.576 -1.212 2.490
H -1.628 -1.416 2.295
H 0.214 1.159 -3.903
H -0.366 -1.452 3.530
C -0.754 0.664 1.011
O -0.011 0.009 -0.069
H 0.670 -0.443 -4.493
N -0.308 0.198 2.266
C -0.363 0.390 -1.305
H 1.220 1.611 2.407
C 0.448 -0.325 -2.354
H -0.982 -0.122 -3.956
SMILES: CCC(=O)OCN(C)C

22
C8H9ClF2OSi
C -0.221 -0.901 2.219
H -1.854 1.617 -2.471
F -2.201 -0.246 3.269
H -0.758 -1.024 1.275
Si 1.697 0.458 0.853
F -1.000 1.309 2.303
O 1.126 -0.553 2.023
C -0.930 0.157 3.026
C 0.742 0.248 -0.725
H 3.101 0.054 0.673
Cl -1.650 -0.331 -4.518
C 1.027 -0.805 -1.605
C 0.297 -0.991 -2.772
C -1.047 0.946 -2.219
H -0.443 0.386 3.972
H 1.834 -1.492 -1.382
H -0.259 -1.839 2.771
H 1.612 1.867 1.276
H -0.552 1.938 -0.396
H 0.520 -1.802 -3.449
C -0.305 1.116 -1.056
C -0.736 -0.110 -3.066
SMILES: FC(F)CO[SiH2]c1ccc(Cl)cc1

19
C8H8FNO
C -1.266 -1.102 0.316
C 1.386 1.038 -3.013
H -1.703 -1.547 -0.568
C -0.218 -0.188 0.187
H 0.271 0.466 3.480
C -1.185 -0.873 2.684
H 1.148 1.089 1.235
C 0.340 0.385 1.330
C 1.210 0.963 -1.515
F -1.650 -1.209 3.900
H -2.564 -2.159 1.675
N 0.226 0.098 -1.117
H -0.250 -0.398 -1.850
H 2.383 1.409 -3.223
C -1.756 -1.451 1.566
O 1.874 1.633 -0.749
H 1.244 0.072 -3.496
H 0.661 1.740 -3.425
C -0.151 0.036 2.584
SMILES: CC(=O)Nc1ccc(F)cc1

21
C6H12N2Si
H 0.839 -2.986 0.504
H -2.614 -0.327 0.255
C -1.931 -1.132 -0.017
H -1.499 1.276 -1.528
H 2.468 2.876 -1.093
Si -0.178 -0.739 0.464
C 1.005 -2.067 -0.058
C -0.477 1.511 -1.287
H 2.029 -1.737 0.115
C 0.334 2.539 -1.703
C -0.022 -0.353 2.270
H 0.085 3.336 -2.380
H -0.226 -1.235 2.879
N 0.242 0.730 -0.437
N 1.505 1.220 -0.283
C 1.557 2.304 -1.045
H 0.988 -0.009 2.491
H -2.263 -2.034 0.499
H -2.020 -1.313 -1.088
H -0.719 0.432 2.563
H 0.897 -2.292 -1.119
SMILES: C[Si](C)(C)n1cccn1

22
C6H11O4P
C 2.142 1.589 -1.921
H 1.341 -0.639 0.217
H -0.935 -0.010 -1.786
C -0.676 -0.967 0.595
H 1.059 1.228 -3.828
C 1.131 1.907 -2.991
H 2.738 0.697 -2.048
H 0.960 2.945 -3.232
O -0.431 -1.523 1.847
C 0.676 1.403 -1.654
H 2.652 2.412 -1.446
H -1.719 -0.938 0.309
C 0.331 -0.566 -0.167
O -2.921 -1.708 2.461
H -2.119 0.234 4.043
C 0.127 0.003 -1.536
O -1.020 -2.531 3.995
H -1.314 -3.424 3.799
P -1.565 -1.494 2.943
H 0.216 2.130 -0.997
H 0.634 -0.627 -2.272
O -1.307 -0.120 3.670
SMILES: O=P(O)(O)O/C=C/CC1CC1

22
C6H11O4P
H 0.816 1.074 0.036
H 1.428 1.558 -1.539
O -1.412 0.044 0.396
H -0.146 -0.060 -2.669
C 3.154 -0.219 0.264
H 4.173 -0.516 0.068
H 1.286 -1.175 1.005
H 2.516 -0.728 -1.785
H -3.900 2.136 0.860
H -2.757 -0.761 2.861
P -2.834 0.305 1.026
C 2.100 -1.296 0.304
H 3.045 0.613 0.945
O -3.932 -0.486 0.491
C 1.062 0.707 -0.961
C -1.300 -0.139 -0.981
O -2.537 0.126 2.563
H 2.413 -2.315 0.137
H -2.177 -0.560 -1.449
C -0.170 0.157 -1.610
O -2.977 1.868 0.882
C 2.150 -0.334 -0.845
SMILES: O=P(O)(O)O/C=C\CC1CC1